Electron affinities of radicals (calculated, isolated molecules, 298.15 K, ±2 kJ/mol)

radical,anion,electron affinity (kJ/mol)
COC[N]S(=O)(=O)c1cccc(C)c1,COC[N-]S(=O)(=O)c1cccc(C)c1,324